## Conformers (computed, isolated molecules, atoms numbered as in the SMILES, hydrogens last, from a machine-learned potential, ±0.4 kJ/mol)

### C=Cc1ccc(CO)nc1C

conformer: shape | relative energy (kJ/mol)
1: C1-C2-C3-C4 -26°; C5-C6-C7-O8 176°; C6-C7-O8-H19 4°; hydrogen bond O8-H···N9 1.97 Å | 0.00
2: C1-C2-C3-C4 152°; C5-C6-C7-O8 177°; C6-C7-O8-H19 3°; hydrogen bond O8-H···N9 1.97 Å | 5.48
3: C1-C2-C3-C4 28°; C5-C6-C7-O8 1°; C6-C7-O8-H19 180° | 9.28

### C1CC[C@@H]2[C@@H](C1)C[C@@H]1CNC[C@@H]12

1: C12 on C4 equatorial; C7 on C5 equatorial | 0.00
2: differs in other angles | 24.97
3: differs in other angles | 28.72

### C1CC[C@@H]2[C@@H](C1)C[C@H]1CNC[C@@H]12

1: C12 on C4 equatorial; C7 on C5 equatorial | 0.00
2: differs in other angles | 15.59

### C1CC[C@@H]2[C@H](C1)C[C@@H]1CNC[C@@H]12

1: C12 on C4 equatorial; C7 on C5 axial | 0.00
2: differs in other angles | 16.03
3: differs in other angles | 24.08

### FC(F)CC=C=CC1CC1

1: F1-C2-C4-C5 179°; C2-C4-C5-C6 115°; C6-C7-C8-C9 146° | 0.00
2: F1-C2-C4-C5 174°; C2-C4-C5-C6 -8°; C6-C7-C8-C9 -146° | 2.87
3: F1-C2-C4-C5 58°; C2-C4-C5-C6 118°; C6-C7-C8-C9 147° | 3.03
4: F1-C2-C4-C5 175°; C2-C4-C5-C6 117°; C6-C7-C8-C9 -145° | 3.36
5: F1-C2-C4-C5 180°; C2-C4-C5-C6 115°; C6-C7-C8-C9 -151° | 10.75

### C=C(C)C[C@@H](N=O)P(C)C

1: C1-C2-C4-C5 2°; C2-C4-C5-N6 73°; C4-C5-N6-O7 -142°; C4-C5-P8-C9 -70° | 0.00
2: C1-C2-C4-C5 -113°; C2-C4-C5-N6 68°; C4-C5-N6-O7 -139°; C4-C5-P8-C9 -71° | 0.73
3: C1-C2-C4-C5 127°; C2-C4-C5-N6 -179°; C4-C5-N6-O7 22°; C4-C5-P8-C9 -66° | 2.77
4: C1-C2-C4-C5 0°; C2-C4-C5-N6 160°; C4-C5-N6-O7 20°; C4-C5-P8-C9 -178° | 7.01
5: C1-C2-C4-C5 2°; C2-C4-C5-N6 74°; C4-C5-N6-O7 -137°; C4-C5-P8-C9 80° | 7.93